Computed deprotonation enthalpies (isolated molecules, 298.15 K, machine-learned potential, ±2 kJ/mol)

**CS(=O)(=O)C1CCC1N**

ion formed	atom	deprotonation enthalpy (kJ/mol)
[CH2-]S(=O)(=O)C1CCC1N	C	1522.6
CS(=O)(=O)[C-]1CCC1N	C	1534.4
CS(=O)(=O)C1CCC1[NH-]	N	1569.6

**CCCSC[N+](=O)[O-]**

ion formed	atom	deprotonation enthalpy (kJ/mol)
CCCS[CH-][N+](=O)[O-]	C	1446.1

**C#CN(C)c1nnc(S)s1**

ion formed	atom	deprotonation enthalpy (kJ/mol)
C#CN(C)c1nnc([S-])s1	S	1360.7

**OCN1CCN(O)CC1**

ion formed	atom	deprotonation enthalpy (kJ/mol)
[O-]CN1CCN(O)CC1	O	1538.3
[O-]N1CCN(CO)CC1	O	1554.3